Star of single atoms of H, O and S, H4S9O8, computed:

Start (Å):
O (0.07, 4.87, -0.02); S (-0.47, 3.51, -0.06); S (-0.74, 2.15, 0.03); H (-1.29, 0.94, -0.11); S (-1.68, -0.54, 0.03); O (-2.08, -1.82, -0.06); O (-2.59, -3.14, 0.05); S (-1.20, -2.79, 0.02); O (-0.24, -1.92, -0.01); S (1.06, -1.27, -0.04); O (2.15, -0.38, -0.00); S (3.30, 0.55, -0.05); H (4.50, 1.35, 0.06); O (2.05, 1.50, -0.07); H (0.82, 1.48, -0.03); H (-2.05, 1.66, -0.07); S (-3.56, 1.52, -0.03); O (-3.37, 0.53, 0.01); S (1.24, -2.84, 0.07); S (2.50, -3.68, 0.12); O (2.13, -1.81, -0.02)

Relaxed: S2O3, HS2O, H2SO, SO2, HSO and S2
Energy released: 2544 kcal/mol, ±2%

Relaxed positions (Å):
O -0.96 4.71 -1.60
S 0.05 5.18 -0.62
S -0.33 4.38 1.25
H -0.10 3.11 0.85
S -0.82 -1.56 1.57
O -2.07 -2.35 0.88
O -3.20 -4.30 -0.18
S -1.89 -3.92 0.34
O 0.33 -2.48 1.57
S 2.08 -1.72 -0.68
O 0.92 -0.97 -1.12
S 2.18 2.22 -1.13
H 2.91 1.97 -0.03
O 0.68 1.83 -0.53
H 0.56 0.88 -0.65
H -2.10 2.95 -0.70
S -2.71 1.74 -0.56
O -1.98 1.08 0.58
S 1.61 -5.21 0.69
S 2.46 -6.54 -0.36
O 2.94 -1.10 0.27